Tautomers (calculated, gas phase, 298.15 K, ±1.9 kJ/mol)

{"tautomer_a": "CC(=O)c1nc(S)cs1", "tautomer_b": "CC(=O)C1=NC(=S)CS1", "delta_h_a_to_b_kj_per_mol": 50, "delta_g_a_to_b_kj_per_mol": 52}
{"tautomer_a": "CC(=O)c1nc(S)cs1", "tautomer_b": "C=C(O)C1=NC(=S)CS1", "delta_h_a_to_b_kj_per_mol": 73, "delta_g_a_to_b_kj_per_mol": 79}
{"tautomer_a": "CC(=O)c1nc(S)cs1", "tautomer_b": "C=C(O)c1nc(S)cs1", "delta_h_a_to_b_kj_per_mol": 41, "delta_g_a_to_b_kj_per_mol": 43}
{"tautomer_a": "CC(=O)c1nc([N+](=O)[O-])cs1", "tautomer_b": "C=C(O)c1nc([N+](=O)[O-])cs1", "delta_h_a_to_b_kj_per_mol": 40, "delta_g_a_to_b_kj_per_mol": 44}
{"tautomer_a": "CC(=O)c1nccs1", "tautomer_b": "C=C(O)c1nccs1", "delta_h_a_to_b_kj_per_mol": 40, "delta_g_a_to_b_kj_per_mol": 43}
{"tautomer_a": "CC(C)(C)c1csc(N)n1", "tautomer_b": "CC(C)(C)c1csc(=N)[nH]1", "delta_h_a_to_b_kj_per_mol": 38, "delta_g_a_to_b_kj_per_mol": 38}
{"tautomer_a": "CC(C)(C)c1csc(O)n1", "tautomer_b": "CC(C)(C)c1csc(=O)[nH]1", "delta_h_a_to_b_kj_per_mol": -31, "delta_g_a_to_b_kj_per_mol": -31}
{"tautomer_a": "CC(C)(C)c1csc(S)n1", "tautomer_b": "CC(C)(C)c1csc(=S)[nH]1", "delta_h_a_to_b_kj_per_mol": -10, "delta_g_a_to_b_kj_per_mol": -8}
{"tautomer_a": "CC(C)(C)c1nc(C(N)=O)cs1", "tautomer_b": "CC(C)(C)c1nc(C(=N)O)cs1", "delta_h_a_to_b_kj_per_mol": 51, "delta_g_a_to_b_kj_per_mol": 53}
{"tautomer_a": "CC(C)(C)c1nc(O)cs1", "tautomer_b": "CC(C)(C)C1=NC(=O)CS1", "delta_h_a_to_b_kj_per_mol": -5, "delta_g_a_to_b_kj_per_mol": -7}
{"tautomer_a": "CC(C)(C)c1nc(S)cs1", "tautomer_b": "CC(C)(C)C1=NC(=S)CS1", "delta_h_a_to_b_kj_per_mol": 33, "delta_g_a_to_b_kj_per_mol": 35}
{"tautomer_a": "CC(C)c1csc(C(C)C)n1", "tautomer_b": "CC(C)=C1NC(C(C)C)=CS1", "delta_h_a_to_b_kj_per_mol": 91, "delta_g_a_to_b_kj_per_mol": 86}
{"tautomer_a": "CC(C)c1csc(C(N)=O)n1", "tautomer_b": "CC(C)c1csc(C(=N)O)n1", "delta_h_a_to_b_kj_per_mol": 56, "delta_g_a_to_b_kj_per_mol": 58}
{"tautomer_a": "CC(C)c1csc(Cc2ccccc2)n1", "tautomer_b": "CC(C)C1=CSC(=Cc2ccccc2)N1", "delta_h_a_to_b_kj_per_mol": 73, "delta_g_a_to_b_kj_per_mol": 73}